**Computed conformers (isolated molecules, atoms numbered as in the SMILES, hydrogens last, from a machine-learned potential, ±0.1 kcal/mol)**

**CCc1cccc(/C=C/C(=O)OC)c1**

| conformer | shape | relative energy (kcal/mol) |
| --- | --- | --- |
| 1 | C1-C2-C3-C4 -88°; C6-C7-C8-C9 179°; C8-C9-C10-O11 0°; C9-C10-O12-C13 -180° | 0.00 |
| 2 | C1-C2-C3-C4 92°; C6-C7-C8-C9 4°; C8-C9-C10-O11 0°; C9-C10-O12-C13 -180° | 0.00 |
| 3 | C1-C2-C3-C4 -81°; C6-C7-C8-C9 -174°; C8-C9-C10-O11 0°; C9-C10-O12-C13 180° | 0.01 |
| 4 | C1-C2-C3-C4 84°; C6-C7-C8-C9 -173°; C8-C9-C10-O11 -179°; C9-C10-O12-C13 180° | 0.65 |

**CCc1cccc(/C=C\C(=O)OC)c1**

| conformer | shape | relative energy (kcal/mol) |
| --- | --- | --- |
| 1 | C1-C2-C3-C4 98°; C6-C7-C8-C9 -152°; C8-C9-C10-O11 3°; C9-C10-O12-C13 -179° | 0.00 |
| 2 | C1-C2-C3-C4 -84°; C6-C7-C8-C9 2°; C8-C9-C10-O11 0°; C9-C10-O12-C13 -180° | 0.28 |
| 3 | C1-C2-C3-C4 -100°; C6-C7-C8-C9 141°; C8-C9-C10-O11 150°; C9-C10-O12-C13 180° | 0.80 |
| 4 | C1-C2-C3-C4 -83°; C6-C7-C8-C9 -145°; C8-C9-C10-O11 -138°; C9-C10-O12-C13 -177° | 0.94 |

**O=C(Oc1cccc(/C=N\O)c1)c1snc2c1CCCN2**

| conformer | shape | relative energy (kcal/mol) |
| --- | --- | --- |
| 1 | O1-C2-O3-C4 -1°; C2-O3-C4-C5 -63°; C7-C8-C9-N10 -179°; C9-N10-O11-H26 180°; O1-C2-C13-S14 -180° | 0.00 |
| 2 | O1-C2-O3-C4 -1°; C2-O3-C4-C5 85°; C7-C8-C9-N10 180°; C9-N10-O11-H26 180°; O1-C2-C13-S14 178° | 0.14 |
| 3 | O1-C2-O3-C4 -1°; C2-O3-C4-C5 -122°; C7-C8-C9-N10 -2°; C9-N10-O11-H26 -180°; O1-C2-C13-S14 -177° | 0.19 |
| 4 | O1-C2-O3-C4 -1°; C2-O3-C4-C5 -55°; C7-C8-C9-N10 1°; C9-N10-O11-H26 -180°; O1-C2-C13-S14 177° | 0.22 |

**CC(=O)ON1CCCC1**

| conformer | shape | relative energy (kcal/mol) |
| --- | --- | --- |
| 1 | C1-C2-O4-N5 171°; C2-O4-N5-C6 83° | 0.00 |
| 2 | C1-C2-O4-N5 180°; C2-O4-N5-C6 125° | 1.00 |
| 3 | C1-C2-O4-N5 0°; C2-O4-N5-C6 -127° | 1.05 |
| 4 | C1-C2-O4-N5 180°; C2-O4-N5-C6 -127° | 1.11 |
| 5 | C1-C2-O4-N5 0°; C2-O4-N5-C6 124° | 1.47 |

**C=CC(=O)CN**

| conformer | shape | relative energy (kcal/mol) |
| --- | --- | --- |
| 1 | C1-C2-C3-O4 180°; C2-C3-C5-N6 -179°; C3-C5-N6-H12 -56° | 0.00 |
| 2 | C1-C2-C3-O4 1°; C2-C3-C5-N6 180°; C3-C5-N6-H12 55° | 0.05 |
| 3 | C1-C2-C3-O4 -2°; C2-C3-C5-N6 -171°; C3-C5-N6-H12 -23° | 0.66 |
| 4 | C1-C2-C3-O4 179°; C2-C3-C5-N6 -169°; C3-C5-N6-H12 -145° | 0.82 |
| 5 | C1-C2-C3-O4 -1°; C2-C3-C5-N6 -45°; C3-C5-N6-H12 -74° | 1.98 |

**FC(F)(F)O/C=C/C=C\Br**

| conformer | shape | relative energy (kcal/mol) |
| --- | --- | --- |
| 1 | F1-C2-O5-C6 180°; C2-O5-C6-C7 180°; C6-C7-C8-C9 180° | 0.00 |
| 2 | F1-C2-O5-C6 -61°; C2-O5-C6-C7 0°; C6-C7-C8-C9 -180° | 1.18 |
| 3 | F1-C2-O5-C6 59°; C2-O5-C6-C7 179°; C6-C7-C8-C9 -9° | 3.20 |
| 4 | F1-C2-O5-C6 62°; C2-O5-C6-C7 -3°; C6-C7-C8-C9 -31° | 5.01 |